Conformers (calculated, isolated molecules, atoms numbered as in the SMILES, hydrogens last, ±0.004 eV)

CS[C@@H]1CS[C@@H](/C=N\O)[C@H]2S[C@@H](CNC3CCCCC3)N[C@H]21

conformer  shape                                                                                                                                                                                                          energy above the lowest (eV)
1          C1-S2-C3-C4 -158°; S5-C6-C7-N8 -150°; C7-N8-O9-H31 177°; S11-C12-C13-N14 65°; C12-C13-N14-C15 177°; hydrogen bond N21-H···N14 2.26 Å                                                                           0.000
2          C1-S2-C3-C4 -62°; S5-C6-C7-N8 -151°; C7-N8-O9-H31 178°; S11-C12-C13-N14 -57°; C12-C13-N14-C15 -173°; S2 on C3 equatorial; C7 on C6 equatorial; S11 on C10 axial; N21 on C22 equatorial; N14 on C15 equatorial  0.031
3          C1-S2-C3-C4 -74°; S5-C6-C7-N8 -128°; C7-N8-O9-H31 179°; S11-C12-C13-N14 -173°; C12-C13-N14-C15 -166°                                                                                                           0.073
4          C1-S2-C3-C4 -79°; S5-C6-C7-N8 -149°; C7-N8-O9-H31 178°; S11-C12-C13-N14 -57°; C12-C13-N14-C15 -75°; S2 on C3 equatorial; C7 on C6 equatorial; S11 on C10 axial; N21 on C22 equatorial; N14 on C15 equatorial   0.088
5          C1-S2-C3-C4 53°; S5-C6-C7-N8 55°; C7-N8-O9-H31 178°; S11-C12-C13-N14 69°; C12-C13-N14-C15 -176°; hydrogen bond N21-H···O9 2.15 Å                                                                               0.107

COC(CN)(OC)C(C)C

conformer  shape                                                                                      energy above the lowest (eV)
1          C1-O2-C3-C4 -57°; O2-C3-C4-N5 -47°; C3-C4-N5-H16 37°; O2-C3-O6-C7 60°; O2-C3-C8-C9 58°     0.000
2          C1-O2-C3-C4 179°; O2-C3-C4-N5 -33°; C3-C4-N5-H16 51°; O2-C3-O6-C7 63°; O2-C3-C8-C9 -49°    0.002
3          C1-O2-C3-C4 -57°; O2-C3-C4-N5 178°; C3-C4-N5-H16 -49°; O2-C3-O6-C7 57°; O2-C3-C8-C9 67°    0.021
4          C1-O2-C3-C4 59°; O2-C3-C4-N5 -84°; C3-C4-N5-H16 -75°; O2-C3-O6-C7 -59°; O2-C3-C8-C9 -173°  0.144
5          C1-O2-C3-C4 168°; O2-C3-C4-N5 64°; C3-C4-N5-H16 66°; O2-C3-O6-C7 59°; O2-C3-C8-C9 96°      0.146

FC(F)(F)[C@@H]1C[C@@H]1Cc1ccccc1

conformer  shape                                                  energy above the lowest (eV)
1          F1-C2-C5-C6 20°; C6-C7-C8-C9 85°; C7-C8-C9-C10 82°     0.000
2          F1-C2-C5-C6 -98°; C6-C7-C8-C9 90°; C7-C8-C9-C10 93°    0.000
3          F1-C2-C5-C6 34°; C6-C7-C8-C9 -159°; C7-C8-C9-C10 101°  0.013

FC(F)(F)[C@@H]1C[C@H]1Cc1ccccc1

conformer  shape                                                 energy above the lowest (eV)
1          F1-C2-C5-C6 154°; C6-C7-C8-C9 36°; C7-C8-C9-C10 91°   0.000
2          F1-C2-C5-C6 -86°; C6-C7-C8-C9 -88°; C7-C8-C9-C10 90°  0.024
3          F1-C2-C5-C6 35°; C6-C7-C8-C9 154°; C7-C8-C9-C10 86°   0.024
4          F1-C2-C5-C6 34°; C6-C7-C8-C9 150°; C7-C8-C9-C10 73°   0.027